**Calculated deprotonation enthalpies of C=C(C)C1C2C(CO)C12 (gas phase, 298.15 K, ±2 kJ/mol)**

{"ion_formed": "C=C(C)C1C2C(C[O-])C12", "atom": "O", "deprotonation_enthalpy_kj_per_mol": 1555.9}